Reaction energies, calculated (gas phase, 298.15 K, ±3 kJ/mol)

reaction: reaction enthalpy (kJ/mol)
N#CCC1CCCC(Cl)N1 + Cl ⇌ N#CCC1CCCCN1 + ClCl: 149.4
C#N + CCC1CCCCN1 ⇌ N#CCC1CCCCN1 + C: -47.4
NC(=O)CC1CCCCN1 ⇌ N#CCC1CCCCN1 + O: 74.3
CC#N + CC1CCCCN1 ⇌ N#CCC1CCCCN1 + C: -12.0
N#CCC1CCC(Cl)CN1 + Cl ⇌ N#CCC1CCCCN1 + ClCl: 131.2